**Isomers, computed (isolated molecules, 298.15 K, ±3 kJ/mol)**

C10H9F3O2

isomer                      relative enthalpy (kJ/mol)
COCC(=O)c1ccc(C(F)(F)F)cc1  109.0
COc1ccc(C(=O)CC(F)(F)F)cc1  78.0
O=C(COC(F)(F)F)Cc1ccccc1    62.1
Cc1ccc(CC(=O)OC(F)(F)F)cc1  0.0

C11H10N2O2

isomer                      relative enthalpy (kJ/mol)
CC(=O)Nc1ccc(C(C)=O)cc1C#N  36.2
COC(=O)c1ccc2ccc(N)nc2c1    0.0